# Geometry (calculated, gas phase, Å, at the energy minimum)

## FC(F)[C@@H]1CCC[C@H]2NCNCC[C@@H]21, C10H18F2N2

Rotational constants (GHz): 1.063, 0.517, 0.399

32
FC(F)[C@@H]1CCC[C@H]2NCNCC[C@@H]21
F -0.6674 -0.2661 3.7880
C -0.2662 0.3075 2.6177
F -0.7076 1.5958 2.6535
C -0.8739 -0.4358 1.4484
C -0.5217 -1.9257 1.5114
C 0.9489 -2.1856 1.1987
C 1.3624 -1.5584 -0.1283
C 1.0305 -0.0691 -0.1817
N 1.5521 0.5252 -1.4136
C 0.6645 0.6246 -2.5498
N -0.1349 1.8438 -2.5268
C -1.3095 1.7964 -1.6678
C -0.9688 1.5543 -0.2024
C -0.4766 0.1299 0.0698
H 0.8215 0.3377 2.6315
H -1.9548 -0.3197 1.5701
H -1.1390 -2.4406 0.7713
H -0.7866 -2.3320 2.4865
H 1.1353 -3.2599 1.1820
H 1.5757 -1.7811 1.9988
H 2.4307 -1.6841 -0.3030
H 0.8431 -2.0574 -0.9533
H 1.5809 0.4229 0.6263
H 1.9088 1.4526 -1.2306
H 1.2636 0.6584 -3.4597
H 0.0556 -0.2881 -2.5937
H -0.4123 2.0841 -3.4690
H -2.0201 1.0158 -1.9835
H -1.8198 2.7556 -1.7602
H -0.2374 2.2929 0.1312
H -1.8765 1.7297 0.3769
H -1.0004 -0.5234 -0.6390

## FC(F)[C@@H]1CCCC[C@@H]2C[C@@H]2C1, C10H16F2

Rotational constants (GHz): 1.488, 0.626, 0.491

28
FC(F)[C@@H]1CCCC[C@@H]2C[C@@H]2C1
F -2.2281 -2.9959 -0.5830
C -1.0592 -2.4221 -0.9826
F -0.2289 -3.4437 -1.3353
C -0.4491 -1.6149 0.1373
C -1.4202 -0.5356 0.6275
C -1.7008 0.6184 -0.3527
C -1.0309 1.9508 -0.0127
C 0.4806 2.0076 -0.2275
C 1.3019 1.2806 0.8085
C 2.6560 0.7380 0.4373
C 1.5335 -0.2068 0.7649
C 0.9114 -1.0685 -0.2996
H -1.2679 -1.8455 -1.8842
H -0.2921 -2.3243 0.9555
H -1.0260 -0.1258 1.5579
H -2.3562 -1.0305 0.8847
H -2.7776 0.7888 -0.3828
H -1.4197 0.3397 -1.3724
H -1.2607 2.2107 1.0251
H -1.4898 2.7253 -0.6312
H 0.7168 1.6314 -1.2260
H 0.7967 3.0537 -0.2237
H 1.2225 1.7029 1.8032
H 2.9410 0.8173 -0.6033
H 3.4701 0.8353 1.1391
H 1.6024 -0.6875 1.7339
H 0.8025 -0.4956 -1.2236
H 1.5716 -1.9042 -0.5341

## FC(F)[C@@H]1CCCC[C@@H]2C[C@H]2C1, C10H16F2

Rotational constants (GHz): 1.501, 0.617, 0.475

28
FC(F)[C@@H]1CCCC[C@@H]2C[C@H]2C1
F -0.2095 3.4970 -1.4015
C -0.9295 2.3615 -1.6213
F -0.9015 2.1457 -2.9665
C -0.3209 1.1982 -0.8776
C -1.1491 -0.0747 -1.1348
C -0.3839 -1.4121 -1.2539
C -0.2066 -2.2558 0.0193
C 1.0530 -1.9719 0.8469
C 1.3001 -0.4929 0.9957
C 1.3741 0.2359 2.3097
C 0.1561 0.3643 1.4363
C -0.1647 1.5763 0.6035
H -1.9643 2.5667 -1.3411
H 0.6709 1.0610 -1.3163
H -1.9275 -0.1676 -0.3719
H -1.6697 0.0675 -2.0827
H -0.9458 -2.0236 -1.9618
H 0.5865 -1.2324 -1.7253
H -0.2002 -3.3113 -0.2599
H -1.0909 -2.1189 0.6464
H 0.9468 -2.4392 1.8287
H 1.9178 -2.4415 0.3737
H 1.9050 -0.0511 0.2132
H 2.0441 1.0813 2.3765
H 1.2763 -0.3424 3.2175
H -0.7036 -0.1918 1.7879
H -1.0849 2.0466 0.9627
H 0.6222 2.3252 0.6969

## FC(F)[C@@H]1CCCC[C@H]2C[C@@H]2C1, C10H16F2

Rotational constants (GHz): 1.542, 0.597, 0.490

28
FC(F)[C@@H]1CCCC[C@H]2C[C@@H]2C1
F -0.8546 3.7967 -0.5498
C 0.1001 3.0633 0.0864
F 1.2339 3.1628 -0.6652
C -0.3262 1.6212 0.2208
C 0.7542 0.8457 0.9944
C 0.2731 -0.3948 1.7877
C 0.8682 -1.7455 1.3639
C 0.2107 -2.3911 0.1405
C 0.1429 -1.4121 -0.9933
C -0.8596 -1.4447 -2.1135
C -0.9868 -0.4275 -1.0137
C -0.6742 1.0318 -1.1525
H 0.3009 3.5435 1.0443
H -1.2346 1.6450 0.8323
H 1.5515 0.5688 0.3041
H 1.2129 1.5394 1.7036
H 0.5320 -0.2406 2.8360
H -0.8169 -0.4563 1.7607
H 0.7991 -2.4395 2.2038
H 1.9359 -1.6101 1.1681
H 0.7654 -3.2899 -0.1386
H -0.8039 -2.7111 0.3951
H 1.1017 -0.9952 -1.2807
H -0.5233 -1.1113 -3.0848
H -1.5871 -2.2435 -2.1335
H -1.7801 -0.6484 -0.3084
H -1.5117 1.5836 -1.5811
H 0.1764 1.1600 -1.8263

## FC(F)[C@@H]1CCCC[C@H]2SCN[C@@H]21, C9H15F2NS

Rotational constants (GHz): 0.896, 0.637, 0.443

28
FC(F)[C@@H]1CCCC[C@H]2SCN[C@@H]21
F -2.0091 -1.8364 1.2304
C -1.0834 -2.0148 0.2424
F -1.5116 -3.0757 -0.4943
C -0.9805 -0.7961 -0.6512
C 0.1099 -1.0348 -1.7025
C 1.5621 -0.9366 -1.2239
C 2.0170 0.4926 -0.9156
C 1.7080 1.0176 0.4945
C 0.4001 0.5147 1.1079
S -0.1329 1.5377 2.5210
C -1.6456 2.0634 1.6112
N -2.0139 0.9786 0.7438
C -0.7866 0.5257 0.0996
H -0.1528 -2.3108 0.7231
H -1.9430 -0.7324 -1.1644
H -0.0597 -2.0147 -2.1493
H -0.0310 -0.3032 -2.5013
H 2.1874 -1.3305 -2.0261
H 1.7404 -1.5881 -0.3636
H 1.5676 1.1542 -1.6600
H 3.0945 0.5668 -1.0670
H 2.5226 0.7518 1.1699
H 1.6769 2.1083 0.4695
H 0.5485 -0.4886 1.5053
H -1.4183 2.9495 1.0211
H -2.4289 2.2921 2.3275
H -2.3915 0.2253 1.3046
H -0.5464 1.2845 -0.6526

## FC(F)C1CCCCCC1, C8H14F2

Rotational constants (GHz): 2.328, 0.826, 0.713

24
FC(F)C1CCCCCC1
F -0.1701 -2.4795 -2.4145
C -0.8584 -1.3498 -2.0909
F -2.1016 -1.7493 -1.6991
C -0.1651 -0.5925 -0.9843
C 0.0904 -1.5187 0.2098
C 0.3884 -0.8129 1.5329
C 1.3042 0.4098 1.4401
C 0.5426 1.7065 1.1711
C -0.0635 1.8399 -0.2214
C -0.9551 0.6818 -0.6663
H -0.9776 -0.7629 -3.0017
H 0.7954 -0.2874 -1.4108
H -0.7789 -2.1640 0.3478
H 0.9230 -2.1749 -0.0454
H -0.5472 -0.5021 2.0042
H 0.8289 -1.5506 2.2050
H 1.8360 0.5231 2.3862
H 2.0718 0.2543 0.6756
H -0.2558 1.7882 1.9148
H 1.2060 2.5577 1.3381
H 0.7410 1.9520 -0.9546
H -0.6411 2.7657 -0.2570
H -1.7194 0.4701 0.0849
H -1.4940 0.9956 -1.5644